Isomers of C4H8S, calculated (gas phase, 298.15 K, machine-learned potential, ±0.15 kcal/mol)

isomer,enthalpy above the lowest of these (kcal/mol)
CC/C=C\S,0.0
CC/C=C/S,0.2